Reaction thermochemistry (computed, isolated molecules, 298.15 K, ±0.03 eV)

reaction                                                                        heat of reaction (eV)
COCn1cc(Cl)nn1 + Cl (hydrogen chloride) -> COCn1ccnn1 + ClCl (chlorine)         1.126
COCn1nncc1[N+](=O)[O-] + O (water) -> COCn1ccnn1 + O[N+](=O)[O-] (nitric acid)  0.912
COC(Cl)n1ccnn1 + Cl (hydrogen chloride) -> COCn1ccnn1 + ClCl (chlorine)         1.241
ClCOCn1ccnn1 + Cl (hydrogen chloride) -> COCn1ccnn1 + ClCl (chlorine)           1.331